## Isomers of C10H15FO2 (calculated, isolated molecules, 298.15 K, from a machine-learned potential, ±1 kJ/mol)

isomer: relative enthalpy (kJ/mol)
- O=C(OC1CC1)[C@H]1CCC[C@H](F)C1: 0.0
- O=C(OC1CC1)[C@H]1CCC[C@@H](F)C1: 2.0